## Isomers, calculated (gas phase, 298.15 K)

### C7H11F3N2O2 (±0.6 kcal/mol)

isomer	ΔH relative to the lowest isomer listed (kcal/mol)
NC(=O)[C@H]1C[C@@H](OC(F)(F)F)CCN1	0.0
COC(=O)[C@H]1[C@H](C(F)F)CN[C@]1(N)F	9.9
O=C(COC(F)(F)F)N[C@H]1CCCN1	10.9
CC(=O)N[C@H]1[C@H](N)C[C@@H]1OC(F)(F)F	17.9
CN(C)[C@]1(OC(F)(F)F)C[C@@H]1C(N)=O	30.0
O/N=C\[C@]1(OC(F)(F)F)CCCCN1	53.8
O/N=C\[C@H]1CNCC[C@@H]1OC(F)(F)F	54.2

### C8H11N7O (±0.3 kcal/mol)

isomer	ΔH relative to the lowest isomer listed (kcal/mol)
CC(C)(C)c1ncc(/N=N/c2nn[nH]n2)o1	0.0
CC(C)(C)c1ncc(/N=N\c2nn[nH]n2)o1	8.9

### C9H7F2NO2 (±0.6 kcal/mol)

isomer	ΔH relative to the lowest isomer listed (kcal/mol)
O=C(CC(=O)C(F)F)c1ccncc1	0.0
O=C(Cc1ccc(F)cc1)O/N=C\F	26.5
O=[N+]([O-])c1ccc(/C=C/C(F)F)cc1	56.2
O=[N+]([O-])c1cccc(/C=C/C(F)F)c1	56.2

### C10H11BN6O6S (±1 kcal/mol)

isomer	ΔH relative to the lowest isomer listed (kcal/mol)
Cc1c(CO)cc(NB(O)O)nc1N(C#N)S(=O)(=O)c1nnco1	0.0
CSCC(=O)N(C#C[C@H](OCc1nnco1)B(O)O)c1nnno1	96.3

### C5H10N2O2 (±0.19 kcal/mol)

isomer	ΔH relative to the lowest isomer listed (kcal/mol)
CC(=O)OC/C=N/CN	0.0
CC(=O)OC/C=N\CN	3.3

### C2H6O2 (±0.2 kcal/mol)

isomer	ΔH relative to the lowest isomer listed (kcal/mol)
OCCO	0.0
CCOO	54.5

### C7H8O3 (±0.5 kcal/mol)

isomer	ΔH relative to the lowest isomer listed (kcal/mol)
CC(=O)[C@H](O)c1ccco1	0.0
C=C/C=C(\C=O)C(=O)OC	8.6
C#CC[C@H](CC=O)C(=O)O	14.3
C#CCCC(=O)C(=O)OC	27.3

### C7H15N3 (±0.2 kcal/mol)

isomer	ΔH relative to the lowest isomer listed (kcal/mol)
C=C[C@H]1[C@H](NN)[C@@]1(C)CN	0.0
C=C[C@H]1[C@H](NN)[C@]1(C)CN	0.5
C=C[C@H]1[C@@H](NN)[C@@]1(C)CN	0.5
C=C[C@H]1[C@@H](NN)[C@]1(C)CN	0.6